# Acidities of NC(=O)C1CNCN1, computed (isolated molecules, 298.15 K, from a machine-learned potential, ±1.9 kJ/mol)

{"ion_formed": "[NH-]C(=O)C1CNCN1", "atom": "N", "deprotonation_enthalpy_kj_per_mol": 1489.6}
{"ion_formed": "NC(=O)C1CNC[N-]1", "atom": "N", "deprotonation_enthalpy_kj_per_mol": 1558.6}
{"ion_formed": "NC(=O)[C-]1CNCN1", "atom": "C", "deprotonation_enthalpy_kj_per_mol": 1567.3}
{"ion_formed": "NC(=O)C1C[N-]CN1", "atom": "N", "deprotonation_enthalpy_kj_per_mol": 1581.1}